Reaction enthalpies from bond strengths (calculated, isolated molecules, 298.15 K, bond dissociation enthalpies in kJ/mol, ±2 kJ/mol):

C#Cc1cc(C(=O)O)on1 + chloromethane (CCl) → CC#Cc1cc(C(=O)O)on1 + hydrogen chloride (Cl)
Broken: C-H in C#Cc1cc(C(=O)O)on1 562.3, C-Cl in chloromethane (CCl) 349.7
Formed: C-C in CC#Cc1cc(C(=O)O)on1 536.4, H-Cl in hydrogen chloride (Cl) 431.1
ΔH = 912.0 - 967.5 = -55.5 kJ/mol